One bond to hydrogen stretched or pressed, computed positions (Å) and forces (kcal/mol/Å, ±0.2). Atoms in the order of the SMILES, hydrogens last

| molecule | bond | relaxed length (Å) | length (Å) | force on H, away from its neighbour (kcal/mol/Å) | energy above the relaxed shape (kcal/mol) |
| --- | --- | --- | --- | --- | --- |
| N#CC/C=C\C=C/C(N)=O | C3–H12 | 1.087 | 1.412 | -105.6 | 23.3 |
| NC(=O)n1ccnn1 | C6–H12 | 1.073 | 1.181 | -67.4 | 4.0 |
| CC(=O)C[C@H]1O[C@H]1C#N | C4–H13 | 1.092 | 0.960 | 145.5 | 8.3 |
| C=C(/C=C/Br)c1ccc([N+](=O)[O-])cc1 | C13–H21 | 1.078 | 1.402 | -114.1 | 24.7 |
| N#C/C=N/OC(=O)CC1CCC1 | C8–H14 | 1.091 | 1.005 | 85.1 | 3.4 |
| C[S@](=O)[C@H]1C=CCC[C@H]1CCl | C7–H19 | 1.094 | 1.424 | -97.0 | 21.9 |

N#CC/C=C\C=C/C(N)=O:

18
positions, forces
N 0.214 4.528 1.502 0.5 0.1 -0.4
C 0.734 3.513 1.311 -0.5 -7.3 3.7
C 1.386 2.226 1.050 -22.1 -50.6 61.6
C 1.019 1.689 -0.307 -1.6 -3.5 7.4
C 0.411 0.523 -0.568 -0.7 -1.2 -0.8
C -0.038 -0.421 0.439 -1.2 -1.9 -0.4
C -0.647 -1.601 0.218 0.3 0.7 -0.1
C -0.974 -2.175 -1.112 -0.3 -0.2 -0.2
N -1.693 -3.331 -1.046 0.5 0.3 0.2
O -0.636 -1.694 -2.180 0.1 0.1 -0.2
H 2.465 2.387 1.105 -1.7 -4.5 5.2
H 1.042 1.338 2.093 27.1 68.5 -75.7
H 1.290 2.327 -1.139 0.5 0.9 0.8
H 0.228 0.250 -1.596 0.0 0.0 0.2
H 0.112 -0.155 1.478 -0.6 -0.8 -1.1
H -0.939 -2.188 1.080 -0.1 -0.1 0.1
H -2.002 -3.739 -1.908 -0.2 -0.2 -0.3
H -2.054 -3.680 -0.181 -0.2 -0.1 0.2

NC(=O)n1ccnn1:

12
positions, forces
N 1.958 -0.606 0.857 -0.5 0.1 0.0
C 0.691 -0.286 1.156 0.5 -0.4 0.3
O 0.184 -0.238 2.248 -0.1 0.1 0.1
N -0.082 0.018 -0.006 0.2 0.1 -1.2
C -1.388 0.375 -0.045 -2.2 0.7 1.6
C -1.638 0.562 -1.374 -53.4 17.7 -30.6
N -0.492 0.316 -2.079 -1.8 0.5 -1.1
N 0.446 -0.013 -1.252 0.1 -0.1 0.6
H 2.263 -0.612 -0.100 0.2 0.1 -0.2
H 2.578 -0.830 1.610 0.0 -0.1 0.0
H -1.976 0.456 0.850 0.2 -0.1 -0.7
H -2.636 0.886 -1.915 56.9 -18.7 31.0

CC(=O)C[C@H]1O[C@H]1C#N:

16
positions, forces
C 1.961 0.771 -1.313 0.1 0.3 0.1
C 0.995 0.786 -0.162 -0.7 2.1 1.4
O 1.335 1.036 0.973 0.9 0.2 0.3
C -0.449 0.458 -0.488 5.2 115.9 74.2
C -1.274 0.319 0.754 0.3 3.0 2.1
O -2.479 -0.439 0.637 0.4 -0.4 -0.2
C -1.417 -0.978 1.426 -0.5 0.5 -0.4
C -0.750 -2.140 0.874 0.4 -0.9 -0.5
N -0.194 -3.049 0.425 -0.3 0.8 0.2
H 2.930 1.135 -0.988 -0.3 -0.2 -0.1
H 1.584 1.380 -2.135 0.1 -0.2 0.1
H 2.058 -0.251 -1.683 0.0 -0.3 -0.2
H -0.487 -0.349 -1.007 -5.6 -122.3 -78.6
H -0.852 1.253 -1.120 0.2 2.1 1.5
H -1.356 1.194 1.385 -0.2 -0.4 0.0
H -1.598 -1.015 2.491 0.0 -0.1 0.0

C=C(/C=C/Br)c1ccc([N+](=O)[O-])cc1:

22
positions, forces
C -0.934 -1.383 -2.482 0.4 0.2 0.8
C -0.645 -0.259 -1.809 0.1 -0.3 -0.6
C -0.797 1.050 -2.438 0.4 1.0 0.9
C -0.519 2.199 -1.816 -0.3 -0.7 -1.1
Br -0.722 3.865 -2.656 0.0 -0.2 0.1
C -0.159 -0.316 -0.404 -1.0 0.0 1.7
C -1.065 -0.278 0.657 -0.2 0.0 0.6
C -0.619 -0.332 1.971 -0.4 0.1 -2.9
C 0.745 -0.416 2.201 8.2 -0.5 3.4
N 1.227 -0.474 3.588 3.5 -0.2 -0.3
O 2.434 -0.542 3.764 -1.7 0.0 2.9
O 0.392 -0.450 4.478 -1.2 0.1 0.6
C 1.672 -0.449 1.171 97.3 -5.9 17.8
C 1.208 -0.395 -0.136 6.6 -0.6 -0.6
H -1.285 -1.342 -3.504 -0.2 0.0 -0.3
H -0.823 -2.354 -2.022 0.0 0.1 -0.1
H -1.152 1.065 -3.461 -0.2 0.0 -0.5
H -0.161 2.266 -0.801 0.1 0.1 0.6
H -2.124 -0.210 0.450 0.1 -0.1 0.0
H -1.302 -0.311 2.805 0.4 0.0 0.3
H 3.039 -0.535 1.470 -111.5 7.0 -23.2
H 1.910 -0.418 -0.958 -0.3 0.0 -0.2

N#C/C=N/OC(=O)CC1CCC1:

22
positions, forces
N 3.131 1.280 -4.779 -0.1 0.1 0.3
C 2.630 1.712 -3.829 0.0 0.2 0.1
C 2.039 2.310 -2.671 -0.3 -1.0 -0.3
N 1.322 1.563 -1.920 0.1 0.5 -0.3
O 0.836 2.314 -0.861 0.1 -0.2 -0.3
C 0.027 1.589 0.015 1.1 -0.6 1.2
O -0.421 2.203 0.931 -0.5 0.8 0.8
C -0.195 0.134 -0.283 32.5 6.9 72.7
C -1.064 -0.517 0.769 1.3 0.5 0.9
C -0.493 -0.736 2.186 -1.0 0.0 0.7
C -1.216 -2.101 2.213 0.2 -0.3 0.6
C -1.278 -2.043 0.670 -0.8 -0.7 -0.2
H 2.208 3.361 -2.467 0.0 0.2 0.2
H -0.600 0.054 -1.199 -34.4 -7.1 -77.5
H 0.776 -0.361 -0.348 0.7 0.3 1.7
H -2.023 -0.004 0.836 0.1 0.0 -0.1
H 0.590 -0.865 2.151 0.2 0.0 -0.2
H -0.740 -0.002 2.947 0.3 -0.1 -0.2
H -2.208 -2.012 2.651 0.3 -0.1 -0.2
H -0.699 -2.942 2.669 -0.4 0.3 -0.3
H -0.408 -2.527 0.225 0.0 0.0 0.0
H -2.178 -2.403 0.174 0.5 0.1 0.2

C[S@](=O)[C@H]1C=CCC[C@H]1CCl:

24
positions, forces
C 0.806 1.486 2.591 -0.1 -0.2 0.3
S 0.311 1.658 0.874 0.4 -0.5 0.0
O -1.164 1.820 0.872 -0.2 0.2 -0.1
C 0.709 -0.069 0.345 0.3 0.2 -0.2
C -0.060 -1.079 1.126 1.4 1.2 -0.2
C -1.119 -1.726 0.633 -1.0 -6.7 -7.4
C -1.638 -1.545 -0.760 16.6 -61.1 -36.3
C -1.028 -0.336 -1.461 3.3 -7.6 -4.4
C 0.469 -0.227 -1.162 0.0 -0.6 -0.2
C 1.077 0.875 -2.007 0.2 0.5 0.2
Cl 2.843 1.021 -1.750 0.0 -0.1 0.1
H 1.849 1.178 2.644 0.1 0.0 0.0
H 0.151 0.772 3.083 -0.1 0.1 -0.1
H 0.686 2.469 3.038 0.0 0.1 0.1
H 1.780 -0.143 0.550 0.2 0.1 0.1
H 0.265 -1.289 2.137 -0.7 0.5 -0.1
H -1.619 -2.457 1.256 -0.3 0.2 -0.4
H -2.725 -1.450 -0.733 2.0 -7.0 -4.4
H -1.365 -2.731 -1.500 -19.2 80.3 50.9
H -1.524 0.572 -1.118 -1.8 -0.2 1.6
H -1.181 -0.417 -2.539 -0.1 0.6 1.0
H 0.952 -1.168 -1.446 -0.8 0.0 0.0
H 0.938 0.662 -3.062 -0.1 -0.2 -0.2
H 0.651 1.849 -1.781 -0.1 0.2 -0.1